Computed bond strengths (gas phase, 298.15 K, some bonds left out, ±2 kJ/mol)

ON=Cc1ncc2scnc2c1Cl:

bond  radicals formed                                bond dissociation enthalpy (kJ/mol)
N-O   hydroxyl radical, [OH] + [N]=Cc1ncc2scnc2c1Cl  260
C-C   [CH]=NO + Clc1[c]ncc2scnc12                    448
C-Cl  ON=Cc1[c]c2ncsc2cn1 + chlorine atom, [Cl]      396
O-H   [O]N=Cc1ncc2scnc2c1Cl + hydrogen atom, [H]     345
C-H   ON=[C]c1ncc2scnc2c1Cl + hydrogen atom, [H]     434
C-H   ON=Cc1n[c]c2scnc2c1Cl + hydrogen atom, [H]     451
C-H   ON=Cc1ncc2s[c]nc2c1Cl + hydrogen atom, [H]     466

ON=Cc1ncc[nH]1:

bond  radicals formed                           bond dissociation enthalpy (kJ/mol)
N-O   hydroxyl radical, [OH] + [N]=Cc1ncc[nH]1  271
C-C   [CH]=NO + [c]1ncc[nH]1                    503
O-H   [O]N=Cc1ncc[nH]1 + hydrogen atom, [H]     353
C-H   ON=Cc1n[c]c[nH]1 + hydrogen atom, [H]     492
C-H   ON=Cc1nc[c][nH]1 + hydrogen atom, [H]     503
N-H   ON=CC1=NC=C[N]1 + hydrogen atom, [H]      394

ON=Cc1ncccn1:

bond  radicals formed                         bond dissociation enthalpy (kJ/mol)
N-O   hydroxyl radical, [OH] + [N]=Cc1ncccn1  268
C-C   [CH]=NO + [c]1ncccn1                    451
O-H   [O]N=Cc1ncccn1 + hydrogen atom, [H]     346
C-H   ON=Cc1n[c]ccn1 + hydrogen atom, [H]     447
C-H   ON=Cc1nc[c]cn1 + hydrogen atom, [H]     482